**Calculated proton affinity by substituent (isolated molecules, 298.15 K, machine-learned potential, ±2 kJ/mol)**

| substituent | molecule | product | proton affinity (kJ/mol) |
| --- | --- | --- | --- |
| cyanomethyl | CP(C)COCCC#N | CP(C)C[OH+]CCC#N | 804 |
| H | COCP(C)C | C[OH+]CP(C)C | 821 |
| formyl | CP(C)COCC=O | CP(C)C[OH+]CC=O | 828 |
| isopropenyl | C=C(C)COCP(C)C | C=C(C)C[OH+]CP(C)C | 837 |
| propargyl | C#CCCOCP(C)C | C#CCC[OH+]CP(C)C | 843 |
| 4-methylphenyl | Cc1ccc(COCP(C)C)cc1 | Cc1ccc(C[OH+]CP(C)C)cc1 | 856 |